Geometry and vibrations (calculated, isolated molecules, Å, at the energy minimum)

**C/N=C(\CN(C)C)C1CCC1, C9H18N2**

Frequencies (harmonic, cm-1): 27, 45, 82, 86, 109, 153, 174, 234, 262, 269, 304, 333, 367, 384, 422, 504, 510, 624, 674, 744, 790, 876, 891, 920, 937, 962, 980, 1008, 1056, 1071, 1072, 1082, 1097, 1122, 1136, 1156, 1175, 1202, 1209, 1231, 1238, 1256, 1261, 1274, 1282, 1309, 1312, 1380, 1400, 1433, 1444, 1468, 1484, 1487, 1491, 1492, 1496, 1505, 1506, 1518, 1519, 1526, 1717, 2935, 2940, 2972, 3017, 3047, 3050, 3064, 3066, 3075, 3076, 3079, 3084, 3114, 3122, 3124, 3125, 3126, 3141
Zero-point energy: 164.7 kcal/mol
Entropy at 298.15 K (vibrations below 60 cm^-1 counted as 60): 467.1 J/(mol K)
Rotational constants (GHz): 1.339, 0.797, 0.586

29
C9H18N2
C 0.5220 0.2038 1.2359
H -0.6129 -2.2866 -2.1035
H 0.4372 -0.4632 3.3929
H 0.6528 2.3742 0.9749
C -0.4290 0.2053 -1.1134
H -2.9376 -0.9121 -0.6856
H -3.2895 0.7863 -0.3408
N -1.8320 -0.0610 0.9289
C 1.3188 1.5339 1.1766
H 1.3743 0.6795 -2.9594
C 1.0420 -0.3559 -2.9033
H -0.0451 -2.2955 -0.4217
H 1.2037 -0.6200 1.0175
H 1.5335 2.2751 3.3049
C -3.0334 -0.1731 0.1126
H 1.0719 -2.7055 -1.7287
H -3.8583 -0.4699 0.7542
H 2.1761 1.5813 0.5090
C -0.6950 0.0809 0.3731
C 0.3664 0.4117 2.7517
H 2.5098 0.8575 2.8798
H 1.8664 -1.0001 -3.2042
H -1.3419 0.0317 -1.6998
H 0.2162 -0.4954 -3.6190
H -0.1169 1.2368 -1.3005
C 0.2418 -2.0606 -1.4461
N 0.6513 -0.6706 -1.5422
H -0.5640 0.9342 2.9638
C 1.5715 1.3774 2.6924

**C/N=C(/CN(C)C)c1ccc([N+](=O)[O-])cc1, C11H15N3O2**

Frequencies (harmonic, cm-1): 21, 40, 48, 60, 86, 100, 139, 168, 181, 228, 250, 269, 279, 298, 334, 371, 381, 407, 416, 444, 489, 525, 562, 609, 635, 710, 727, 766, 778, 856, 868, 873, 880, 953, 988, 1000, 1035, 1049, 1068, 1070, 1092, 1116, 1122, 1125, 1133, 1174, 1184, 1198, 1212, 1293, 1307, 1317, 1319, 1339, 1386, 1395, 1430, 1439, 1445, 1470, 1489, 1492, 1493, 1505, 1506, 1510, 1519, 1529, 1582, 1644, 1648, 1704, 2949, 2956, 2971, 3026, 3066, 3078, 3083, 3102, 3117, 3125, 3132, 3191, 3217, 3234, 3235
Zero-point energy: 159.5 kcal/mol
Entropy at 298.15 K (vibrations below 60 cm^-1 counted as 60): 533.8 J/(mol K)
Rotational constants (GHz): 0.945, 0.276, 0.233

31
C11H15N3O2
H -1.4294 0.0051 -2.5164
C -1.6476 1.3833 -0.2880
H -3.5708 2.0880 0.3996
H 1.7458 1.3705 0.5761
C -0.6682 0.3930 -0.1724
C -2.9716 0.2664 1.3455
H 3.5491 -1.3533 1.8782
H -0.7884 1.3121 -3.5325
H -0.0913 -1.4088 0.8320
N 0.6448 0.5181 -2.2565
N 2.2598 -0.6285 0.4090
C 0.5832 0.4998 -0.9836
H -2.1953 -1.5401 2.1781
H 2.9348 0.2782 2.1653
H 4.2140 0.0114 0.9608
C 1.8789 0.6314 -0.2168
C -2.8066 1.3306 0.4728
C -0.8608 -0.6594 0.7258
H 2.6460 0.9969 -0.9135
C -2.0215 -0.7319 1.4855
H 2.9342 -2.5341 -0.0995
H -1.4976 2.2036 -0.9765
C 3.2968 -0.4077 1.4014
C 2.7144 -1.5856 -0.5870
O -5.0176 1.0915 2.0151
H 1.9398 -1.7472 -1.3336
H 3.6196 -1.2398 -1.1078
O -4.3210 -0.7530 2.9119
H -0.3239 -0.3436 -3.8630
N -4.1969 0.1962 2.1524
C -0.5528 0.3569 -3.0625

**C/N=C(/CN)C(=O)O, C4H8N2O2**

Frequencies (harmonic, cm-1): 67, 111, 133, 242, 264, 308, 323, 351, 414, 466, 549, 696, 771, 783, 886, 961, 979, 1019, 1073, 1104, 1137, 1185, 1213, 1286, 1327, 1414, 1440, 1481, 1494, 1506, 1513, 1656, 1716, 1818, 3046, 3050, 3107, 3122, 3138, 3290, 3510, 3597
Zero-point energy: 82.3 kcal/mol
Entropy at 298.15 K (vibrations below 60 cm^-1 counted as 60): 376.6 J/(mol K)
Rotational constants (GHz): 2.729, 1.854, 1.215

16
C4H8N2O2
C 1.0714 0.2227 0.9432
H -2.6203 -0.8238 1.5698
N -1.9256 -0.2468 1.1163
H 1.7402 1.5816 -1.1728
H -2.4190 0.4455 0.5676
N 0.2942 0.0206 -1.4034
O 2.2617 0.3015 0.7989
C 1.4200 0.8132 -1.8741
H 2.2665 0.1499 -2.0469
H -1.5485 -1.4072 -0.6647
H -0.7260 -1.9181 0.8215
O 0.4712 0.5105 2.0999
C 0.1381 -0.2340 -0.1695
H -0.5013 0.3764 1.9927
H 1.1370 1.2637 -2.8212
C -1.0597 -1.0556 0.2428

**C/N=C(/CN)C(C)=O, C5H10N2O**

Frequencies (harmonic, cm-1): 45, 109, 119, 157, 164, 240, 263, 286, 304, 424, 454, 465, 600, 668, 707, 853, 943, 977, 1021, 1046, 1086, 1119, 1129, 1169, 1201, 1276, 1321, 1385, 1416, 1443, 1474, 1484, 1485, 1507, 1511, 1664, 1708, 1762, 3033, 3042, 3043, 3078, 3118, 3120, 3128, 3162, 3510, 3598
Zero-point energy: 95.5 kcal/mol
Entropy at 298.15 K (vibrations below 60 cm^-1 counted as 60): 399.0 J/(mol K)
Rotational constants (GHz): 2.444, 1.808, 1.261

18
C5H10N2O
C 0.4159 -0.0994 0.2628
C -0.1477 -1.3987 0.7761
H -1.3229 -0.6165 2.2531
H 1.7424 1.8738 -0.7930
C -0.5207 0.7450 -0.5843
O -0.6153 1.9376 -0.3939
H 0.6050 -1.8472 1.4265
H -1.8056 0.7609 -2.2790
H 3.2643 1.2314 -0.1240
H -1.8881 -2.0194 1.6603
C 2.2182 1.4412 0.0858
H -0.3103 -2.0736 -0.0672
H 2.1817 2.1790 0.8862
N -1.4456 -1.1487 1.4017
N 1.6095 0.2129 0.5697
H -2.0361 -0.6158 -1.1732
C -1.3021 0.0313 -1.6524
H -0.6425 -0.5938 -2.2553

**C/N=C(/CN)C(N)=O, C4H9N3O**

Frequencies (harmonic, cm-1): 54, 96, 124, 223, 246, 288, 303, 326, 369, 435, 472, 523, 685, 724, 743, 799, 890, 962, 1024, 1078, 1109, 1140, 1144, 1192, 1233, 1313, 1381, 1420, 1442, 1482, 1506, 1510, 1620, 1655, 1717, 1753, 3043, 3043, 3096, 3120, 3131, 3491, 3503, 3588, 3693
Zero-point energy: 89.6 kcal/mol
Entropy at 298.15 K (vibrations below 60 cm^-1 counted as 60): 387.3 J/(mol K)
Rotational constants (GHz): 2.591, 1.853, 1.216

17
C4H9N3O
H -0.2253 -0.7631 3.0670
C -0.0540 -1.3107 -0.1943
C 0.5574 -0.3238 2.4499
H 1.1498 -1.1362 2.0324
H 0.6081 -2.2897 -1.8438
H -1.7619 0.5816 -1.2199
O -0.2972 -2.2814 0.5002
H 0.5870 -0.5313 -1.9752
N 0.0627 1.4573 -1.7023
N -0.0682 0.5343 1.4562
H -1.3326 1.9090 -0.1226
N 0.4501 -1.3817 -1.4460
H 1.1758 0.3040 3.0866
C -0.9384 1.0702 -0.6971
C -0.3199 0.1065 0.2870
H -0.3663 2.0280 -2.4181
H 0.7730 2.0272 -1.2601

**C/N=C(\CN)C(N)=O, C4H9N3O**

Frequencies (harmonic, cm-1): 19, 52, 88, 192, 226, 259, 298, 303, 366, 416, 482, 567, 593, 662, 733, 793, 878, 921, 1028, 1091, 1094, 1115, 1149, 1158, 1248, 1367, 1391, 1418, 1436, 1482, 1497, 1526, 1593, 1661, 1702, 1757, 3032, 3080, 3102, 3131, 3138, 3501, 3589, 3595, 3746
Zero-point energy: 89.3 kcal/mol
Entropy at 298.15 K (vibrations below 60 cm^-1 counted as 60): 398.4 J/(mol K)
Rotational constants (GHz): 2.447, 1.898, 1.151

17
C4H9N3O
H -0.2458 3.4942 0.1860
H 1.7407 -1.1595 1.2580
C -1.8049 -1.3694 0.2306
H 2.5504 -0.0546 0.3745
O 1.5513 1.8864 -0.5746
C -0.0708 0.1790 -0.1964
C 0.4153 1.6161 -0.2174
H -2.0618 -1.7045 -0.7748
H -1.1067 -2.0864 0.6635
N -1.2708 -0.0156 0.1848
H -1.4067 2.2025 0.4483
H 0.5045 -1.8171 -0.7316
N -0.4943 2.5238 0.1784
C 0.9639 -0.8396 -0.6087
N 2.0797 -0.9493 0.3284
H -2.7132 -1.3636 0.8254
H 1.3691 -0.5424 -1.5744